Computed bond dissociation enthalpies of CC(C)(C)c1ccncc1S (isolated molecules, 298.15 K, ±2 kJ/mol)

bond: radicals formed | bond dissociation enthalpy (kJ/mol)
- C-C: methyl radical, [CH3] + C[C](C)c1ccncc1S | 318
- S-H: CC(C)(C)c1ccncc1[S] + hydrogen atom, [H] | 337
- C-S: CC(C)(C)c1[c]cncc1 + sulfanyl radical, [SH] | 350
- C-C: tert-butyl radical, C[C](C)C + Sc1[c]ccnc1 | 402
- C-H: [CH2]C(C)(C)c1ccncc1S + hydrogen atom, [H] | 418
- C-H: CC(C)(C)c1ccn[c]c1S + hydrogen atom, [H] | 445
- C-H: CC(C)(C)c1c[c]ncc1S + hydrogen atom, [H] | 453
- C-H: CC(C)(C)c1[c]cncc1S + hydrogen atom, [H] | 464